Calculated effects of one substituent (gas phase, 298.15 K, from a machine-learned potential, ±0.02 eV)

**Bond dissociation enthalpy**

substituent: molecule; product; bond dissociation enthalpy (eV)
propynyl: CC#CCCCOc1ccccc1; [CH2]C#CC + [CH2]COc1ccccc1; 3.458
formyl: O=CCCCOc1ccccc1; [CH2]C=O + [CH2]COc1ccccc1; 3.668
tert-butyl: CC(C)(C)CCCOc1ccccc1; [CH2]C(C)(C)C + [CH2]COc1ccccc1; 3.908
2-hydroxyethyl: OCCCCCOc1ccccc1; [CH2]CCO + [CH2]COc1ccccc1; 3.916
chloromethyl: ClCCCCOc1ccccc1; [CH2]CCl + [CH2]COc1ccccc1; 3.934
H: CCCOc1ccccc1; [CH3] + [CH2]COc1ccccc1; 3.938

silyl: FCc1cccc([SiH3])c1; FCc1[c]c([SiH3])ccc1 + [H]; 4.814
dimethylphosphoryl: CP(C)(=O)c1cccc(CF)c1; CP(C)(=O)c1[c]c(CF)ccc1 + [H]; 4.852
2-hydroxyethyl: OCCc1cccc(CF)c1; OCCc1[c]c(CF)ccc1 + [H]; 4.890
methoxy: COc1cccc(CF)c1; COc1[c]c(CF)ccc1 + [H]; 4.899
2-furyl: FCc1cccc(-c2ccco2)c1; FCc1[c]c(-c2ccco2)ccc1 + [H]; 4.899
nitroamino: O=[N+]([O-])Nc1cccc(CF)c1; O=[N+]([O-])Nc1[c]c(CF)ccc1 + [H]; 4.939
peroxycarboxy: O=C(OO)c1cccc(CF)c1; O=C(OO)c1[c]c(CF)ccc1 + [H]; 4.939
nitrosooxy: O=NOc1cccc(CF)c1; O=NOc1[c]c(CF)ccc1 + [H]; 4.945
dimethoxyphosphoryloxy: COP(=O)(OC)Oc1cccc(CF)c1; COP(=O)(OC)Oc1[c]c(CF)ccc1 + [H]; 4.978
nitrooxy: O=[N+]([O-])Oc1cccc(CF)c1; O=[N+]([O-])Oc1[c]c(CF)ccc1 + [H]; 4.987
fluoro: FCc1cccc(F)c1; FCc1[c]c(F)ccc1 + [H]; 5.002

**Hydrolysis of the C(=O)-N bond with O**

substituent: molecule; product; reaction enthalpy (eV)
H: CC(=O)OCN(C)C=O; CNCOC(C)=O + O=CO; 0.246
hydroxymethyl: CC(=O)OCN(C=O)CCO; CC(=O)OCNCCO + O=CO; 0.262
cyclobutyl: CC(=O)OCN(C=O)CC1CCC1; CC(=O)OCNCC1CCC1 + O=CO; 0.267
chloromethyl: CC(=O)OCN(C=O)CCCl; CC(=O)OCNCCCl + O=CO; 0.273
mercapto: CC(=O)OCN(C=O)CS; CC(=O)OCNCS + O=CO; 0.280
4-pyridyl: CC(=O)OCN(C=O)Cc1ccncc1; CC(=O)OCNCc1ccncc1 + O=CO; 0.314